Conformers (calculated, isolated molecules, atoms numbered as in the SMILES, hydrogens last, from a machine-learned potential, ±0.1 kcal/mol)

O=C(Nc1cnon1)[C@@H]1CCCC[C@@H](C(F)(F)F)c2cncnc21

conformer: shape | energy above the lowest (kcal/mol)
1: O1-C2-N3-C4 -1°; C2-N3-C4-C5 -1°; O1-C2-C9-C10 -84°; C13-C14-C15-F16 -172°; hydrogen bond N3-H···N23 1.89 Å | 0.00
2: O1-C2-N3-C4 7°; C2-N3-C4-C5 -7°; O1-C2-C9-C10 6°; C13-C14-C15-F16 -171° | 1.77
3: O1-C2-N3-C4 4°; C2-N3-C4-C5 -5°; O1-C2-C9-C10 22°; C13-C14-C15-F16 -67° | 1.99
4: O1-C2-N3-C4 3°; C2-N3-C4-C5 -6°; O1-C2-C9-C10 20°; C13-C14-C15-F16 -67° | 2.01
5: O1-C2-N3-C4 6°; C2-N3-C4-C5 -5°; O1-C2-C9-C10 2°; C13-C14-C15-F16 158° | 3.42

O=C(Nc1cnon1)[C@@H]1CCCC[C@H](C(F)(F)F)c2cncnc21

1: O1-C2-N3-C4 -3°; C2-N3-C4-C5 2°; O1-C2-C9-C10 -91°; C13-C14-C15-F16 -52°; hydrogen bond N3-H···N23 1.93 Å | 0.00
2: O1-C2-N3-C4 -2°; C2-N3-C4-C5 3°; O1-C2-C9-C10 -85°; C13-C14-C15-F16 -55°; hydrogen bond N3-H···N23 1.88 Å | 0.87
3: O1-C2-N3-C4 -2°; C2-N3-C4-C5 -178°; O1-C2-C9-C10 -90°; C13-C14-C15-F16 67°; hydrogen bond N3-H···N23 1.91 Å | 5.99
4: O1-C2-N3-C4 -1°; C2-N3-C4-C5 1°; O1-C2-C9-C10 -81°; C13-C14-C15-F16 -58°; hydrogen bond N3-H···N23 1.89 Å | 6.54

COOC(C)C

1: C1-O2-O3-C4 -131°; O2-O3-C4-C5 69° | 0.00
2: C1-O2-O3-C4 -133°; O2-O3-C4-C5 -62° | 0.84

NCc1nc(Cc2ccccc2)co1

1: H15-N1-C2-C3 58°; N1-C2-C3-N4 2°; N4-C5-C6-C7 -69°; C5-C6-C7-C8 -105° | 0.00
2: H15-N1-C2-C3 55°; N1-C2-C3-N4 -4°; N4-C5-C6-C7 72°; C5-C6-C7-C8 110° | 0.02
3: H15-N1-C2-C3 -57°; N1-C2-C3-N4 5°; N4-C5-C6-C7 71°; C5-C6-C7-C8 -69° | 0.04
4: H15-N1-C2-C3 60°; N1-C2-C3-N4 118°; N4-C5-C6-C7 75°; C5-C6-C7-C8 118° | 0.48
5: H15-N1-C2-C3 -179°; N1-C2-C3-N4 125°; N4-C5-C6-C7 -179°; C5-C6-C7-C8 -91° | 0.97